Geometry and vibrations of CP(C)c1ccc(F)[nH]1, C6H9FNP, calculated (gas phase, Å, at the energy minimum):

Vibrational wavenumbers, cm⁻¹: 23, 102, 146, 202, 212, 241, 254, 299, 327, 442, 460, 477, 627, 662, 672, 695, 726, 771, 832, 847, 891, 919, 955, 974, 1022, 1053, 1146, 1246, 1294, 1317, 1332, 1396, 1464, 1467, 1472, 1476, 1480, 1518, 1635, 3030, 3032, 3118, 3118, 3133, 3133, 3243, 3278, 3668
Zero-point energy: 88.4 kcal/mol
Entropy at 298.15 K (vibrations below 60 cm^-1 counted as 60): 405.4 J/(mol K)
Rotational constants (GHz): 3.264, 0.738, 0.713

18
CP(C)c1ccc(F)[nH]1
C -1.532 1.793 -0.165
N 1.960 -0.013 -0.254
H -2.208 2.434 0.401
H -0.897 -1.384 -1.004
P -0.230 1.157 0.964
F 3.623 -1.150 -1.383
H -1.855 -0.639 1.390
H -0.621 -0.534 2.660
H -1.933 0.649 2.609
C 0.132 -1.088 -0.894
H -1.071 2.388 -0.951
H 2.576 0.642 0.192
C -1.263 0.045 1.997
H -2.104 0.984 -0.620
C 1.248 -1.702 -1.529
H 1.257 -2.537 -2.205
C 2.336 -0.999 -1.098
C 0.581 -0.046 -0.109